Heats of reaction (calculated, gas phase, 298.15 K, ±0.6 kcal/mol):

reaction: type, heat of reaction (kcal/mol)
COC(Cl)S(N)(=O)=O + Cl → COCS(N)(=O)=O + ClCl: reverse of the chlorination of a saturated carbon, 27.9
NS(=O)(=O)COCCl + Cl → COCS(N)(=O)=O + ClCl: reverse of the chlorination of a saturated carbon, 31.4